# Electron affinities of radicals, calculated (isolated molecules, 298.15 K, ±0.5 kcal/mol)

| radical | anion | electron affinity (kcal/mol) |
| --- | --- | --- |
| C=COC(=O)[CH]SC | C=COC(=O)[CH-]SC | 47.8 |